## Electron affinities of radicals, computed (isolated molecules, 298.15 K, ±2 kJ/mol)

| radical | anion | electron affinity (kJ/mol) |
| --- | --- | --- |
| CCC[N]C(=O)c1cccc(F)c1 | CCC[N-]C(=O)c1cccc(F)c1 | 295.8 |